**Enthalpies of isomers, computed (isolated molecules, 298.15 K)**

**C11H8BrNO2 (±3 kJ/mol)**

| isomer | relative enthalpy (kJ/mol) |
| --- | --- |
| COC(=O)c1ccc2ccc(Br)cc2n1 | 0.0 |
| N#Cc1ccc([C@@H]2COC(=O)[C@H]2Br)cc1 | 34.1 |
| N#Cc1ccc(CC(=O)/C=C(\O)Br)cc1 | 67.7 |
| N#Cc1ccc(/C=C/C(=O)OCBr)cc1 | 74.8 |
| N#Cc1ccc(CC(=O)C(=O)CBr)cc1 | 83.9 |
| N#Cc1ccc(COC(=O)/C=C/Br)cc1 | 90.2 |

**C11H16N4O3Si (±1.2 kJ/mol)**

| isomer | relative enthalpy (kJ/mol) |
| --- | --- |
| C[Si](C)(C)n1cc(C(=O)O[C@@H]2NC[C@H](C#N)O2)cn1 | 0.0 |
| C[Si](C)(C)n1cc(C(=O)O[C@@H]2NC[C@@H](C#N)O2)cn1 | 4.2 |

**C7H7N3O3 (±2 kJ/mol)**

| isomer | relative enthalpy (kJ/mol) |
| --- | --- |
| CC(=O)Oc1ncc(C(N)=O)cn1 | 0.0 |
| CC(=O)Oc1cnc(C(N)=O)cn1 | 5.5 |
| COC(=O)c1ncc(C(N)=O)cn1 | 46.6 |
| CC(=O)Oc1ccc(C(N)=O)nn1 | 76.9 |
| COC(=O)c1ccnc(/C=N\O)n1 | 233.9 |
| CC(=O)Nc1ccncc1[N+](=O)[O-] | 290.9 |
| CC(=O)Nc1ccnc([N+](=O)[O-])c1 | 291.6 |
| CC(=O)Nc1ncccc1[N+](=O)[O-] | 292.7 |
| CC(=O)Nc1cccnc1[N+](=O)[O-] | 295.9 |
| CC(=O)Nc1ccc([N+](=O)[O-])nc1 | 297.4 |
| C#CCOc1nnc(C(=O)OC)[nH]1 | 320.0 |
| CCOc1coc(/C(C#N)=N\O)n1 | 350.6 |